**Effects of one substituent, computed (isolated molecules, 298.15 K, ±2 kJ/mol)**

Bond dissociation enthalpy

| substituent | molecule | product | bond dissociation enthalpy (kJ/mol) |
| --- | --- | --- | --- |
| acetoxy | CC(=O)Oc1ccc(N(C)C)cc1 | CC(=O)Oc1[c]cc(N(C)C)cc1 + [H] | 475 |
| methyl | Cc1ccc(N(C)C)cc1 | Cc1[c]cc(N(C)C)cc1 + [H] | 468 |
| sulfooxy | CN(C)c1ccc(OS(=O)(=O)O)cc1 | CN(C)c1c[c]c(OS(=O)(=O)O)cc1 + [H] | 480 |
| ethyl | CCc1ccc(N(C)C)cc1 | CCc1[c]cc(N(C)C)cc1 + [H] | 469 |
| nitroamino | CN(C)c1ccc(N[N+](=O)[O-])cc1 | CN(C)c1c[c]c(N[N+](=O)[O-])cc1 + [H] | 474 |
| hydroxy | CN(C)c1ccc(O)cc1 | CN(C)c1c[c]c(O)cc1 + [H] | 472 |
| benzyl | CN(C)c1ccc(Cc2ccccc2)cc1 | CN(C)c1c[c]c(Cc2ccccc2)cc1 + [H] | 469 |
| aminomethyl | CN(C)c1ccc(CN)cc1 | CN(C)c1c[c]c(CN)cc1 + [H] | 468 |
| tert-butyl | CN(C)c1ccc(C(C)(C)C)cc1 | CN(C)c1c[c]c(C(C)(C)C)cc1 + [H] | 464 |
| methoxy | COc1ccc(N(C)C)cc1 | COc1[c]cc(N(C)C)cc1 + [H] | 469 |
| methylsulfonyloxy | CN(C)c1ccc(OS(C)(=O)=O)cc1 | CN(C)c1c[c]c(OS(C)(=O)=O)cc1 + [H] | 477 |
| dimethylamino | CN(C)c1ccc(N(C)C)cc1 | CN(C)c1[c]cc(N(C)C)cc1 + [H] | 463 |
| methylsulfonyl | CN(C)c1ccc(S(C)(=O)=O)cc1 | CN(C)c1c[c]c(S(C)(=O)=O)cc1 + [H] | 477 |
| fluoromethyl | CN(C)c1ccc(CF)cc1 | CN(C)c1c[c]c(CF)cc1 + [H] | 469 |
| carboxy | CN(C)c1ccc(C(=O)O)cc1 | CN(C)c1c[c]c(C(=O)O)cc1 + [H] | 474 |
| amino | CN(C)c1ccc(N)cc1 | CN(C)c1c[c]c(N)cc1 + [H] | 472 |
| mercapto | CN(C)c1ccc(S)cc1 | CN(C)c1c[c]c(S)cc1 + [H] | 472 |
| acetyl | CC(=O)c1ccc(N(C)C)cc1 | CC(=O)c1[c]cc(N(C)C)cc1 + [H] | 466 |
| cyclopropyl | CN(C)c1ccc(C2CC2)cc1 | CN(C)c1c[c]c(C2CC2)cc1 + [H] | 467 |
| carbamoyl | CN(C)c1ccc(C(N)=O)cc1 | CN(C)c1c[c]c(C(N)=O)cc1 + [H] | 462 |

| substituent | molecule | product | bond dissociation enthalpy (kJ/mol) |
| --- | --- | --- | --- |
| hydroxy | C=CCNCO | C=CC[N]CO + [H] | 404 |
| benzyl | C=CCNCCc1ccccc1 | C=CC[N]CCc1ccccc1 + [H] | 398 |
| bromo | C=CCNCBr | C=CC[N]CBr + [H] | 423 |
| methylsulfonyl | C=CCNCS(C)(=O)=O | C=CC[N]CS(C)(=O)=O + [H] | 403 |
| phenyl | C=CCNCc1ccccc1 | C=CC[N]Cc1ccccc1 + [H] | 399 |
| methoxycarbonyl | C=CCNCC(=O)OC | C=CC[N]CC(=O)OC + [H] | 410 |
| methyl | C=CCNCC | C=CC[N]CC + [H] | 396 |
| cyclopropyl | C=CCNCC1CC1 | C=CC[N]CC1CC1 + [H] | 400 |
| chloro | C=CCNCCl | C=CC[N]CCl + [H] | 419 |
| tert-butyl | C=CCNCC(C)(C)C | C=CC[N]CC(C)(C)C + [H] | 392 |
| cyano | C=CCNCC#N | C=CC[N]CC#N + [H] | 411 |
| carboxy | C=CCNCC(=O)O | C=CC[N]CC(=O)O + [H] | 401 |
| methylthio | C=CCNCSC | C=CC[N]CSC + [H] | 401 |
| amino | C=CCNCN | C=CC[N]CN + [H] | 393 |
| acetoxy | C=CCNCOC(C)=O | C=CC[N]COC(C)=O + [H] | 414 |
| nitro | C=CCNC[N+](=O)[O-] | C=CC[N]C[N+](=O)[O-] + [H] | 431 |
| hydroxymethyl | C=CCNCCO | C=CC[N]CCO + [H] | 397 |
| fluoro | C=CCNCF | C=CC[N]CF + [H] | 419 |
| ethyl | C=CCNCCC | C=CC[N]CCC + [H] | 394 |
| trifluoromethyl | C=CCNCC(F)(F)F | C=CC[N]CC(F)(F)F + [H] | 403 |

Proton affinity

| substituent | molecule | product | proton affinity (kJ/mol) |
| --- | --- | --- | --- |
| vinyl | C=Cc1cncc(NC(C)=O)c1 | C=Cc1c[nH+]cc(NC(C)=O)c1 | 955 |
| H | CC(=O)Nc1cccnc1 | CC(=O)Nc1ccc[nH+]c1 | 950 |
| methoxycarbonyl | COC(=O)c1cncc(NC(C)=O)c1 | COC(=O)c1c[nH+]cc(NC(C)=O)c1 | 946 |
| aminomethyl | CC(=O)Nc1cncc(CN)c1 | CC(=O)Nc1c[nH+]cc(CN)c1 | 972 |
| methyl | CC(=O)Nc1cncc(C)c1 | CC(=O)Nc1c[nH+]cc(C)c1 | 960 |
| dimethylamino | CC(=O)Nc1cncc(N(C)C)c1 | CC(=O)Nc1c[nH+]cc(N(C)C)c1 | 984 |
| hydroxy | CC(=O)Nc1cncc(O)c1 | CC(=O)Nc1c[nH+]cc(O)c1 | 946 |
| cyclopropyl | CC(=O)Nc1cncc(C2CC2)c1 | CC(=O)Nc1c[nH+]cc(C2CC2)c1 | 971 |
| bromo | CC(=O)Nc1cncc(Br)c1 | CC(=O)Nc1c[nH+]cc(Br)c1 | 930 |
| methylthio | CSc1cncc(NC(C)=O)c1 | CSc1c[nH+]cc(NC(C)=O)c1 | 955 |
| amino | CC(=O)Nc1cncc(N)c1 | CC(=O)Nc1c[nH+]cc(N)c1 | 966 |
| acetoxy | CC(=O)Nc1cncc(OC(C)=O)c1 | CC(=O)Nc1c[nH+]cc(OC(C)=O)c1 | 952 |
| chloro | CC(=O)Nc1cncc(Cl)c1 | CC(=O)Nc1c[nH+]cc(Cl)c1 | 928 |
| carbamoyl | CC(=O)Nc1cncc(C(N)=O)c1 | CC(=O)Nc1c[nH+]cc(C(N)=O)c1 | 937 |
| methylsulfonyl | CC(=O)Nc1cncc(S(C)(=O)=O)c1 | CC(=O)Nc1c[nH+]cc(S(C)(=O)=O)c1 | 920 |
| isopropyl | CC(=O)Nc1cncc(C(C)C)c1 | CC(=O)Nc1c[nH+]cc(C(C)C)c1 | 966 |
| phenyl | CC(=O)Nc1cncc(-c2ccccc2)c1 | CC(=O)Nc1c[nH+]cc(-c2ccccc2)c1 | 964 |
| fluoro | CC(=O)Nc1cncc(F)c1 | CC(=O)Nc1c[nH+]cc(F)c1 | 924 |
| acetyl | CC(=O)Nc1cncc(C(C)=O)c1 | CC(=O)Nc1c[nH+]cc(C(C)=O)c1 | 939 |
| trifluoromethyl | CC(=O)Nc1cncc(C(F)(F)F)c1 | CC(=O)Nc1c[nH+]cc(C(F)(F)F)c1 | 916 |